# Calculated bond lengths and angles of C#CC(=C)CO/C=C\CC=C (gas phase, atoms numbered as in the SMILES, hydrogens last)

bond: length (Å)
C1#C2: 1.208
C2-C3: 1.430
C3=C4: 1.337
C3-C5: 1.510
C5-O6: 1.410
O6-C7: 1.365
C7=C8: 1.331
C8-C9: 1.495
C9-C10: 1.505
C10=C11: 1.332
C1-H12: 1.061
C4-H13: 1.080
C4-H14: 1.079
C5-H15: 1.095
C5-H16: 1.089
C7-H17: 1.085
C8-H18: 1.081
C9-H19: 1.091
C9-H20: 1.093
C10-H21: 1.085
C11-H22: 1.082
C11-H23: 1.080

angle: value (degrees)
C1-C2-C3: 176.6
C2-C3-C4: 122.3
C2-C3-C5: 114.5
C4-C3-C5: 123.2
C3-C5-O6: 113.1
C5-O6-C7: 114.5
O6-C7-C8: 122.0
C7-C8-C9: 124.2
C8-C9-C10: 114.3
C9-C10-C11: 125.6